Conformers, computed (isolated molecules, atoms numbered as in the SMILES, hydrogens last, ±0.1 kcal/mol):

**C#Cc1cc(NC(C)=O)cc2cnc(/N=N/c3csnc3O)cc12**

conformer: shape | relative energy (kcal/mol)
1: C4-C5-N6-C7 0°; C5-N6-C7-C8 -177°; N13-C14-N15-N16 -176°; N15-N16-C17-C18 -180°; N20-C21-O22-H34 180°; hydrogen bond O22-H···N15 1.83 Å | 0.00
2: C4-C5-N6-C7 179°; C5-N6-C7-C8 -177°; N13-C14-N15-N16 -1°; N15-N16-C17-C18 180°; N20-C21-O22-H34 180°; hydrogen bond O22-H···N15 1.83 Å | 0.17
3: C4-C5-N6-C7 -7°; C5-N6-C7-C8 -176°; N13-C14-N15-N16 -5°; N15-N16-C17-C18 180°; N20-C21-O22-H34 -180°; hydrogen bond O22-H···N15 1.83 Å | 1.16

**CC(=O)N[C@H](O)[C@@H](O)COC(C)=O**

1: C1-C2-N4-C5 -168°; C2-N4-C5-O6 -58°; N4-C5-O6-H19 57°; N4-C5-C7-O8 -56°; C5-C7-O8-H21 166°; hydrogen bond O6-H···O3 1.98 Å; hydrogen bond O8-H···O13 1.86 Å | 0.00
2: C1-C2-N4-C5 -169°; C2-N4-C5-O6 75°; N4-C5-O6-H19 -99°; N4-C5-C7-O8 89°; C5-C7-O8-H21 -68°; hydrogen bond O6-H···O8 2.03 Å; hydrogen bond O8-H···O3 1.77 Å | 0.66
3: C1-C2-N4-C5 173°; C2-N4-C5-O6 -59°; N4-C5-O6-H19 61°; N4-C5-C7-O8 55°; C5-C7-O8-H21 87°; hydrogen bond O6-H···O3 2.15 Å; hydrogen bond O8-H···O13 1.86 Å | 0.75
4: C1-C2-N4-C5 170°; C2-N4-C5-O6 -71°; N4-C5-O6-H19 71°; N4-C5-C7-O8 -67°; C5-C7-O8-H21 46°; hydrogen bond N4-H···O13 2.02 Å | 1.87
5: C1-C2-N4-C5 -171°; C2-N4-C5-O6 -59°; N4-C5-O6-H19 59°; N4-C5-C7-O8 -49°; C5-C7-O8-H21 169°; hydrogen bond O6-H···O3 2.01 Å | 2.53

**CO[C@H]1C[C@@](Cc2ccncn2)([Si](C)(C)CC#N)CCO1**

1: C1-O2-C3-C4 176°; C4-C5-C6-C7 60°; C5-C6-C7-C8 -86°; C4-C5-Si13-C14 -42°; C5-Si13-C16-C17 -55°; O2 on C3 equatorial; C6 on C5 axial; Si13 on C5 equatorial | 0.00
2: C1-O2-C3-C4 175°; C4-C5-C6-C7 175°; C5-C6-C7-C8 -112°; C4-C5-Si13-C14 166°; C5-Si13-C16-C17 176°; O2 on C3 equatorial; C6 on C5 axial; Si13 on C5 equatorial | 2.04
3: C1-O2-C3-C4 175°; C4-C5-C6-C7 169°; C5-C6-C7-C8 -117°; C4-C5-Si13-C14 -66°; C5-Si13-C16-C17 -62°; O2 on C3 equatorial; C6 on C5 axial; Si13 on C5 equatorial | 2.39
4: C1-O2-C3-C4 171°; C4-C5-C6-C7 66°; C5-C6-C7-C8 -83°; C4-C5-Si13-C14 -48°; C5-Si13-C16-C17 -175° | 2.86
5: C1-O2-C3-C4 170°; C4-C5-C6-C7 64°; C5-C6-C7-C8 116°; C4-C5-Si13-C14 179°; C5-Si13-C16-C17 179° | 3.34

**C#C[C@H](Br)CCF**

1: C2-C3-C5-C6 -173°; C3-C5-C6-F7 61° | 0.00
2: C2-C3-C5-C6 -64°; C3-C5-C6-F7 -63° | 0.14
3: C2-C3-C5-C6 56°; C3-C5-C6-F7 -179° | 1.29
4: C2-C3-C5-C6 -175°; C3-C5-C6-F7 175° | 1.55
5: C2-C3-C5-C6 58°; C3-C5-C6-F7 -75° | 2.41

**CC[C@@H]1CC[C@@H](Cc2ccccc2)CC1**

1: C1-C2-C3-C4 -63°; C5-C6-C7-C8 -174°; C6-C7-C8-C9 71°; C2 on C3 equatorial; C7 on C6 equatorial | 0.00
2: C1-C2-C3-C4 -172°; C5-C6-C7-C8 -173°; C6-C7-C8-C9 72°; C2 on C3 equatorial; C7 on C6 equatorial | 0.00
3: C1-C2-C3-C4 -63°; C5-C6-C7-C8 62°; C6-C7-C8-C9 90°; C2 on C3 equatorial; C7 on C6 equatorial | 0.67
4: C1-C2-C3-C4 62°; C5-C6-C7-C8 -63°; C6-C7-C8-C9 -74°; C2 on C3 equatorial; C7 on C6 equatorial | 0.84

**O=C(O)CCOC(=O)CC(F)(F)F**

1: O1-C2-O3-H14 0°; O1-C2-C4-C5 -23°; C2-C4-C5-O6 -67°; C4-C5-O6-C7 -81°; C5-O6-C7-O8 -3° | 0.00
2: O1-C2-O3-H14 -1°; O1-C2-C4-C5 -17°; C2-C4-C5-O6 -69°; C4-C5-O6-C7 175°; C5-O6-C7-O8 0° | 0.00
3: O1-C2-O3-H14 -1°; O1-C2-C4-C5 -17°; C2-C4-C5-O6 -69°; C4-C5-O6-C7 170°; C5-O6-C7-O8 3° | 0.11
4: O1-C2-O3-H14 0°; O1-C2-C4-C5 23°; C2-C4-C5-O6 69°; C4-C5-O6-C7 -173°; C5-O6-C7-O8 -4° | 0.41
5: O1-C2-O3-H14 0°; O1-C2-C4-C5 -2°; C2-C4-C5-O6 175°; C4-C5-O6-C7 80°; C5-O6-C7-O8 -3° | 0.47